# Computed reaction thermochemistry (gas phase, 298.15 K, machine-learned potential, ±0.9 kcal/mol)

reaction: type, ΔH (kcal/mol)
CC(=O)c1ccc2nc(C(C)=O)[nH]c2c1 + [H][H] = CC(=O)c1nc2ccc(C(C)O)cc2[nH]1: hydrogenation of the C=O bond, -12.0
CC(=O)c1ccc2nc(C(C)=O)[nH]c2c1 + CN = CN=C(C)c1ccc2nc(C(C)=O)[nH]c2c1 + O: imine formation with methylamine, 0.5
CC(=O)c1ccc2nc(C(C)=O)[nH]c2c1 + NO = CC(=O)c1ccc2nc(C(C)=NO)[nH]c2c1 + O: oxime formation, -11.2
CC(=O)c1ccc2nc(C(C)=O)[nH]c2c1 + ClCl = CC(=O)c1cc(Cl)c2nc(C(C)=O)[nH]c2c1 + Cl: chlorination of the aromatic ring, -27.8
CC(=O)c1ccc2nc(C(C)=O)[nH]c2c1 + CO = COC(C)(O)c1nc2ccc(C(C)=O)cc2[nH]1: addition of methanol to the carbonyl group, -7.9
CC(=O)c1ccc2nc(C(C)=O)[nH]c2c1 + C = CC + CC(=O)c1nc2ccc(C=O)cc2[nH]1: exchange of groups with methane, 8.7
CC(=O)c1ccc2nc(C(C)=O)[nH]c2c1 + [H][H] = CC(=O)c1ccc2nc(C(C)O)[nH]c2c1: hydrogenation of the C=O bond, -12.7
CC(=O)c1ccc2nc(C(C)=O)[nH]c2c1 + O[N+](=O)[O-] = CC(=O)c1cc([N+](=O)[O-])c2nc(C(C)=O)[nH]c2c1 + O: nitration of the aromatic ring with nitric acid, -24.9
CC(=O)c1ccc2nc(C(C)C)[nH]c2c1 + O = CC(C)c1nc2ccc(C(C)(O)O)cc2[nH]1: hydration of the carbonyl group, -2.0
CC(=O)c1ccc2nc(C(C)C)[nH]c2c1 + ClCl = CC(=O)c1cc2[nH]c(C(C)C)nc2cc1Cl + Cl: chlorination of the aromatic ring, -24.3
CC(=O)c1ccc2nc(C(C)C)[nH]c2c1 + ClCl = CC(=O)c1ccc2nc(C(C)(C)Cl)[nH]c2c1 + Cl: chlorination of a saturated carbon, -32.2
CC(=O)c1ccc2nc(C(C)C)[nH]c2c1 + C = CC + CC(C)c1nc2ccc(C=O)cc2[nH]1: exchange of groups with methane, 8.4
CC(=O)c1ccc2nc(C(C)C)[nH]c2c1 + ClCl = CC(C)c1nc2ccc(C(=O)CCl)cc2[nH]1 + Cl: chlorination of a saturated carbon, -24.2
CC(=O)c1ccc2nc(C(C)C)[nH]c2c1 + ClCl = CC(=O)c1cc(Cl)c2nc(C(C)C)[nH]c2c1 + Cl: chlorination of the aromatic ring, -28.2
CC(=O)c1ccc2nc(C(C)C)[nH]c2c1 + C#N = CC(C)c1nc2ccc(C(C)(O)C#N)cc2[nH]1: addition of hydrogen cyanide to the carbonyl group, -7.4
CC(=O)c1ccc2nc(C(C)C)[nH]c2c1 + C = CC(=O)c1ccc2nc(C)[nH]c2c1 + CCC: exchange of groups with methane, 3.8